Calculated effects of one substituent (gas phase, 298.15 K, machine-learned potential, ±0.6 kcal/mol)

Addition of water to the C≡N bond with O:

{"substituent": "hydroxy", "molecule": "N#CC(O)C[N+](=O)[O-]", "product": "NC(=O)C(O)C[N+](=O)[O-]", "reaction_enthalpy_kcal_per_mol": -26.4}
{"substituent": "acetoxy", "molecule": "CC(=O)OC(C#N)C[N+](=O)[O-]", "product": "CC(=O)OC(C[N+](=O)[O-])C(N)=O", "reaction_enthalpy_kcal_per_mol": -25.3}
{"substituent": "bromo", "molecule": "N#CC(Br)C[N+](=O)[O-]", "product": "NC(=O)C(Br)C[N+](=O)[O-]", "reaction_enthalpy_kcal_per_mol": -24.6}
{"substituent": "carboxy", "molecule": "N#CC(C[N+](=O)[O-])C(=O)O", "product": "NC(=O)C(C[N+](=O)[O-])C(=O)O", "reaction_enthalpy_kcal_per_mol": -24.3}
{"substituent": "dimethylamino", "molecule": "CN(C)C(C#N)C[N+](=O)[O-]", "product": "CN(C)C(C[N+](=O)[O-])C(N)=O", "reaction_enthalpy_kcal_per_mol": -21.7}
{"substituent": "H", "molecule": "N#CCC[N+](=O)[O-]", "product": "NC(=O)CC[N+](=O)[O-]", "reaction_enthalpy_kcal_per_mol": -21.6}
{"substituent": "methyl", "molecule": "CC(C#N)C[N+](=O)[O-]", "product": "CC(C[N+](=O)[O-])C(N)=O", "reaction_enthalpy_kcal_per_mol": -20.5}

Bond dissociation enthalpy:

{"substituent": "methoxycarbonyl", "molecule": "COC(=O)CC(=O)c1cccc(C(=O)OC)c1", "product": "[CH2]C(=O)OC + COC(=O)c1cccc([C]=O)c1", "bond_dissociation_enthalpy_kcal_per_mol": 79.1}
{"substituent": "carbamoyl", "molecule": "COC(=O)c1cccc(C(=O)CC(N)=O)c1", "product": "COC(=O)c1cccc([C]=O)c1 + [CH2]C(N)=O", "bond_dissociation_enthalpy_kcal_per_mol": 81.7}
{"substituent": "fluoro", "molecule": "COC(=O)c1cccc(C(=O)CF)c1", "product": "COC(=O)c1cccc([C]=O)c1 + [CH2]F", "bond_dissociation_enthalpy_kcal_per_mol": 81.9}
{"substituent": "acetoxy", "molecule": "COC(=O)c1cccc(C(=O)COC(C)=O)c1", "product": "COC(=O)c1cccc([C]=O)c1 + [CH2]OC(C)=O", "bond_dissociation_enthalpy_kcal_per_mol": 82.4}
{"substituent": "methyl", "molecule": "CCC(=O)c1cccc(C(=O)OC)c1", "product": "[CH2]C + COC(=O)c1cccc([C]=O)c1", "bond_dissociation_enthalpy_kcal_per_mol": 84.8}
{"substituent": "isopropyl", "molecule": "COC(=O)c1cccc(C(=O)CC(C)C)c1", "product": "COC(=O)c1cccc([C]=O)c1 + [CH2]C(C)C", "bond_dissociation_enthalpy_kcal_per_mol": 85.1}
{"substituent": "H", "molecule": "COC(=O)c1cccc(C(C)=O)c1", "product": "COC(=O)c1cccc([C]=O)c1 + [CH3]", "bond_dissociation_enthalpy_kcal_per_mol": 85.6}
{"substituent": "methylsulfonyl", "molecule": "COC(=O)c1cccc(C(=O)CS(C)(=O)=O)c1", "product": "COC(=O)c1cccc([C]=O)c1 + [CH2]S(C)(=O)=O", "bond_dissociation_enthalpy_kcal_per_mol": 85.9}

{"substituent": "4-cyanophenyl", "molecule": "N#Cc1ccc(CCC(=O)O)cc1", "product": "[CH2]c1ccc(C#N)cc1 + [CH2]C(=O)O", "bond_dissociation_enthalpy_kcal_per_mol": 73.8}
{"substituent": "methylthio", "molecule": "CSCCC(=O)O", "product": "[CH2]SC + [CH2]C(=O)O", "bond_dissociation_enthalpy_kcal_per_mol": 77.9}
{"substituent": "mercapto", "molecule": "O=C(O)CCS", "product": "[CH2]C(=O)O + [CH2]S", "bond_dissociation_enthalpy_kcal_per_mol": 80.6}
{"substituent": "carbamoyl", "molecule": "NC(=O)CCC(=O)O", "product": "[CH2]C(N)=O + [CH2]C(=O)O", "bond_dissociation_enthalpy_kcal_per_mol": 84.2}
{"substituent": "methyl", "molecule": "CCCC(=O)O", "product": "[CH2]C + [CH2]C(=O)O", "bond_dissociation_enthalpy_kcal_per_mol": 85.6}
{"substituent": "H", "molecule": "CCC(=O)O", "product": "[CH3] + [CH2]C(=O)O", "bond_dissociation_enthalpy_kcal_per_mol": 86.7}
{"substituent": "benzyl", "molecule": "O=C(O)CCCc1ccccc1", "product": "[CH2]C(=O)O + [CH2]Cc1ccccc1", "bond_dissociation_enthalpy_kcal_per_mol": 87.2}
{"substituent": "difluoromethyl", "molecule": "O=C(O)CCC(F)F", "product": "[CH2]C(=O)O + [CH2]C(F)F", "bond_dissociation_enthalpy_kcal_per_mol": 88.6}